Calculated electron affinities of radicals (gas phase, 298.15 K, ±0.6 kcal/mol)

| radical | anion | electron affinity (kcal/mol) |
| --- | --- | --- |
| [O]CNC(=O)c1cccc([N+](=O)[O-])c1 | O=C(NC[O-])c1cccc([N+](=O)[O-])c1 | 70.5 |
| O=C([N]CO)c1cccc([N+](=O)[O-])c1 | O=C([N-]CO)c1cccc([N+](=O)[O-])c1 | 84.1 |